## Geometry and vibrations (calculated, isolated molecules, Å, at the energy minimum)

### NC(=O)[C@@H](O)c1ccc([C@@H](O)c2ccccc2)cn1, C14H14N2O3

Harmonic vibrations (cm^-1): 10, 24, 31, 59, 71, 99, 143, 175, 203, 226, 279, 286, 330, 344, 360, 367, 409, 413, 431, 462, 492, 508, 555, 557, 574, 618, 626, 651, 666, 683, 712, 727, 747, 778, 820, 856, 862, 872, 898, 920, 937, 956, 991, 1010, 1013, 1018, 1045, 1048, 1078, 1105, 1138, 1141, 1170, 1174, 1197, 1207, 1223, 1228, 1254, 1260, 1288, 1310, 1313, 1348, 1349, 1378, 1387, 1412, 1418, 1459, 1490, 1520, 1531, 1620, 1625, 1635, 1651, 1654, 1762, 2999, 3013, 3155, 3170, 3180, 3189, 3199, 3209, 3217, 3234, 3523, 3648, 3697, 3841
Zero-point energy: 165.1 kcal/mol
Entropy at 298.15 K (vibrations below 60 cm^-1 counted as 60): 546.2 J/(mol K)
Rotational constants (GHz): 0.741, 0.189, 0.168

33
NC(=O)[C@@H](O)c1ccc([C@@H](O)c2ccccc2)cn1 C14H14N2O3
N -2.0647 -2.1068 2.8895
C -1.5754 -3.2482 2.3773
O -2.2389 -4.2440 2.1368
C -0.0560 -3.2901 2.1446
O 0.2729 -4.5397 1.6177
C 0.4196 -2.1641 1.2502
C 0.9824 -2.4142 0.0076
C 1.4202 -1.3382 -0.7568
C 1.2759 -0.0508 -0.2583
C 1.7203 1.1740 -1.0213
O 2.3238 0.7300 -2.2285
C 0.5713 2.1181 -1.2933
C 0.5928 3.4189 -0.8021
C -0.4619 4.2909 -1.0648
C -1.5396 3.8626 -1.8280
C -1.5647 2.5608 -2.3258
C -0.5171 1.6919 -2.0574
C 0.6929 0.0939 0.9986
N 0.2774 -0.9267 1.7456
H -1.4757 -1.2871 2.8722
H -3.0609 -2.0195 2.9751
H 0.4184 -3.1485 3.1220
H -0.5665 -5.0276 1.6053
H 1.0786 -3.4326 -0.3335
H 1.8722 -1.4906 -1.7251
H 2.4604 1.7069 -0.4135
H 2.4859 1.5037 -2.7723
H 1.4370 3.7529 -0.2117
H -0.4365 5.2998 -0.6783
H -2.3576 4.5373 -2.0368
H -2.4035 2.2258 -2.9194
H -0.5347 0.6789 -2.4373
H 0.5516 1.0823 1.4217

### CS[C@@H]1C[C@@H](C#N)CCC1=O, C8H11NOS

Harmonic vibrations (cm^-1): 52, 71, 91, 136, 147, 166, 185, 242, 256, 344, 377, 422, 468, 506, 548, 578, 698, 718, 739, 772, 827, 904, 951, 969, 984, 992, 1032, 1052, 1086, 1128, 1154, 1194, 1236, 1276, 1278, 1294, 1323, 1346, 1364, 1365, 1378, 1407, 1469, 1473, 1488, 1490, 1508, 1762, 2292, 3041, 3045, 3050, 3052, 3057, 3084, 3103, 3108, 3128, 3146, 3153
Zero-point energy: 112.2 kcal/mol
Entropy at 298.15 K (vibrations below 60 cm^-1 counted as 60): 443.9 J/(mol K)
Rotational constants (GHz): 1.684, 0.647, 0.531

22
CS[C@@H]1C[C@@H](C#N)CCC1=O C8H11NOS
C -2.0446 2.0562 1.4938
S -0.7184 0.8631 1.7461
C -1.0079 -0.2220 0.3138
C -0.0989 -1.4451 0.4174
C 1.3695 -1.0873 0.1589
C 2.2020 -2.2873 0.2648
N 2.8466 -3.2455 0.3251
C 1.5257 -0.4466 -1.2240
C 0.6861 0.8259 -1.3221
C -0.7584 0.5880 -0.9438
O -1.6815 1.0509 -1.5782
H -1.9880 2.7541 2.3253
H -3.0104 1.5575 1.5056
H -1.9205 2.5950 0.5580
H -2.0555 -0.5214 0.3230
H -0.4117 -2.1784 -0.3288
H -0.2139 -1.9061 1.3980
H 1.7110 -0.3827 0.9214
H 2.5729 -0.2198 -1.4166
H 1.2074 -1.1679 -1.9796
H 1.0832 1.5751 -0.6329
H 0.7051 1.2445 -2.3253